Tautomeric equilibria (computed, gas phase, 298.15 K, ±1.9 kJ/mol):

{"tautomer_a": "CN(C)N1CC(CO)C=C1O", "tautomer_b": "CN(C)N1CC(CO)CC1=O", "delta_h_a_to_b_kj_per_mol": -90.9, "delta_g_a_to_b_kj_per_mol": -94.2}
{"tautomer_a": "CN(C)N1CC(Cl)C=C1O", "tautomer_b": "CN(C)N1CC(Cl)CC1=O", "delta_h_a_to_b_kj_per_mol": -86.9, "delta_g_a_to_b_kj_per_mol": -88.2}
{"tautomer_a": "CN(C)N1CC(F)C=C1O", "tautomer_b": "CN(C)N1CC(F)CC1=O", "delta_h_a_to_b_kj_per_mol": -84.7, "delta_g_a_to_b_kj_per_mol": -86.1}